Distorted molecules, calculated positions (Å) and forces (meV/Å, ±9). Atoms in the order of the SMILES, hydrogens last

# C/C(=C/CN)c1ccc(N)cc1

Energy above the relaxed shape: 262 meV

atom x y z Fx Fy Fz
C1 -1.881 -0.413 -2.099 1086 -311 -1928
C2 -0.554 -0.509 -1.394 981 -779 -587
C3 0.523 -1.136 -1.969 -1857 916 979
C4 1.877 -1.259 -1.399 532 25 1580
N5 2.850 -0.906 -2.415 742 -594 6
C6 -0.530 0.052 -0.034 926 -1798 360
C7 -0.978 1.305 0.236 -511 2025 -609
C8 -0.953 1.864 1.504 -50 432 786
C9 -0.505 1.130 2.600 -180 -630 -676
N10 -0.452 1.661 3.883 -234 241 347
C11 -0.091 -0.191 2.327 700 -473 1927
C12 -0.054 -0.716 1.059 -664 651 -416
H13 -1.780 -0.872 -3.127 -202 416 1056
H14 -2.650 -0.936 -1.569 -493 -112 373
H15 -2.153 0.629 -2.264 -226 -6 195
H16 0.379 -1.536 -2.950 42 -263 -508
H17 1.969 -0.648 -0.456 -162 -335 -830
H18 2.086 -2.290 -1.053 -141 277 -391
H19 2.738 0.057 -2.648 -22 628 -211
H20 3.801 -1.018 -2.063 -367 39 -120
H21 -1.296 1.952 -0.598 29 -424 481
H22 -1.287 2.886 1.686 40 -197 -270
H23 -0.480 0.974 4.628 -30 277 -268
H24 -1.082 2.446 4.053 359 -546 -103
H25 0.256 -0.837 3.183 -389 780 -930
H26 0.264 -1.733 0.941 91 -240 -243

# CC(=O)N/C=C/C(N)=O

Energy above the relaxed shape: 366 meV

atom x y z Fx Fy Fz
C1 -0.783 0.758 -3.117 2564 4944 2404
C2 -0.674 0.565 -1.626 32 125 110
O3 -1.528 0.935 -0.849 27 -39 -39
N4 0.467 -0.090 -1.221 -13 -14 21
C5 0.814 -0.434 0.077 -14 7 -11
C6 0.129 -0.199 1.202 12 10 -12
C7 0.738 -0.667 2.469 -13 -10 6
N8 -0.002 -0.392 3.577 -3 2 -1
O9 1.809 -1.247 2.537 16 -7 -3
H10 -1.189 -0.019 -3.506 -2704 -5178 -2577
H11 0.187 0.912 -3.588 27 84 51
H12 -1.423 1.612 -3.309 66 71 47
H13 1.119 -0.349 -1.938 7 3 -10
H14 1.761 -0.951 0.158 3 -1 7
H15 -0.818 0.313 1.200 -6 -1 2
H16 0.342 -0.699 4.468 1 0 0
H17 -0.893 0.059 3.516 -4 1 2

# C=CO[C@H](/C=C\CO)C(C)=O

Energy above the relaxed shape: 1007 meV

atom x y z Fx Fy Fz
C1 -2.379 -1.754 0.181 -11 25 -32
C2 -2.499 -0.689 -0.614 24 23 40
O3 -1.592 0.300 -0.824 -38 -25 45
C4 -0.404 0.230 -0.050 47 213 682
C5 0.288 1.554 -0.212 -7 -14 20
C6 1.208 2.089 0.593 -10 -26 -4
C7 1.775 1.570 1.883 23 36 -29
O8 1.206 0.389 2.388 -16 -27 17
C9 0.539 -0.862 -0.568 -1114 1384 1766
C10 0.282 -1.104 -1.964 6097 -4700 -1460
O11 1.364 -1.350 0.180 -17 -203 -695
H12 -1.509 -1.963 0.783 1 3 8
H13 -3.206 -2.443 0.231 -4 -9 9
H14 -3.385 -0.511 -1.205 -5 -6 -4
H15 -0.636 0.027 0.993 -65 76 35
H16 0.009 2.082 -1.115 -2 20 -11
H17 1.625 3.043 0.291 14 22 1
H18 2.861 1.469 1.759 -8 3 5
H19 1.624 2.335 2.647 0 -7 5
H20 1.420 -0.336 1.785 8 15 5
H21 0.440 -0.329 -2.628 -340 1952 -944
H22 -0.488 -1.754 -2.200 -1954 -693 -187
H23 1.289 -1.865 -2.280 -2625 1938 729

# CCCSCc1ccc([N+](=O)[O-])cc1

Energy above the relaxed shape: 567 meV

atom x y z Fx Fy Fz
C1 -1.341 -0.658 3.241 938 -822 2028
C2 0.112 -0.510 2.833 443 -688 -894
C3 0.354 0.772 2.069 1011 979 674
S4 2.101 1.080 1.495 -1219 -345 686
C5 2.192 -0.216 0.245 955 1207 -528
C6 1.169 -0.053 -0.807 -1983 -596 -1826
C7 0.128 -1.030 -0.960 1749 1782 7
C8 -0.823 -0.844 -1.950 -845 -1220 720
C9 -0.812 0.271 -2.754 1042 6 -69
N10 -1.827 0.364 -3.769 -36 2584 -1259
O11 -1.771 1.379 -4.508 63 -1127 703
O12 -2.699 -0.461 -3.845 -535 -958 85
C13 0.208 1.252 -2.696 -936 -3683 2290
C14 1.166 1.048 -1.725 -188 -861 1276
H15 -1.504 -1.615 3.794 174 593 -516
H16 -1.961 -0.657 2.401 -1112 151 -1226
H17 -1.619 0.121 3.948 -170 202 -183
H18 0.785 -0.568 3.689 -46 -11 -71
H19 0.368 -1.338 2.140 -34 163 539
H20 0.163 1.623 2.727 -24 41 -64
H21 -0.287 0.890 1.215 -346 -115 -443
H22 3.191 0.009 -0.172 -314 -625 94
H23 2.136 -1.196 0.669 225 -525 297
H24 0.125 -1.890 -0.315 -159 -201 64
H25 -1.611 -1.611 -2.004 354 708 -397
H26 0.131 2.044 -3.312 143 2539 -1849
H27 1.888 1.787 -1.519 850 817 -140

# CSCC(=O)/C=C\c1ccc(C(F)(F)F)cc1

Energy above the relaxed shape: 5991 meV

atom x y z Fx Fy Fz
C1 -4.318 -0.753 1.843 -89 3908 -59
S2 -3.500 -0.581 0.260 -1588 -217 -1246
C3 -1.830 -0.650 0.701 985 1930 3553
C4 -1.511 0.634 1.473 -574 3162 2187
O5 -1.607 0.827 2.695 -265 -2301 -459
C6 -1.230 1.986 0.879 -1118 -3295 -523
C7 -0.276 2.109 0.036 3395 1865 -5789
C8 0.751 1.026 -0.444 -11886 14631 -17027
C9 1.283 0.451 0.366 11986 -14137 17492
C10 2.336 -0.564 0.048 -1944 1446 -2257
C11 2.617 -0.742 -1.324 1154 -872 6854
C12 3.665 -1.721 -1.560 -1723 -679 -8547
F13 4.486 -1.963 -0.699 3057 -752 3618
F14 4.471 -1.320 -2.822 -1740 -618 2905
F15 3.085 -2.911 -1.997 701 1111 680
C16 2.063 0.116 -2.161 623 1598 -7654
C17 1.138 1.035 -1.929 -1924 573 4809
H18 -5.396 -0.727 1.667 186 501 -168
H19 -4.162 -1.662 2.265 995 -2634 1371
H20 -3.965 0.124 2.512 -842 -1623 -831
H21 -1.612 -1.313 1.524 87 -1342 -445
H22 -1.144 -0.611 -0.084 666 -822 -1591
H23 -1.967 2.698 0.990 -1204 1497 689
H24 -0.206 3.068 -0.644 35 -1599 1729
H25 0.977 0.549 1.460 798 -205 -1409
H26 2.808 -1.186 0.739 474 -561 1315
H27 2.481 0.100 -3.213 -537 -152 1123
H28 0.699 1.805 -2.548 292 -411 -319

# C[Si](C)(C)C(=C=O)CCc1ccccc1

Energy above the relaxed shape: 730 meV

atom x y z Fx Fy Fz
C1 -2.117 -0.036 -2.526 -653 602 -9
Si2 -1.489 0.818 -0.983 -211 232 -58
C3 -2.588 2.285 -0.546 -686 -893 -1007
C4 0.262 1.426 -1.231 -93 105 261
C5 -1.547 -0.366 0.444 -954 -2122 -1827
C6 -1.985 -1.600 0.096 914 1281 1065
O7 -2.306 -2.690 -0.185 -9 673 -87
C8 -1.046 -0.028 1.794 347 -1416 1905
C9 0.146 -0.993 2.302 -2980 -1164 -455
C10 1.306 -0.961 1.434 1704 1284 -1241
C11 1.520 -1.835 0.351 -3428 -931 3025
C12 2.570 -1.722 -0.439 2999 -191 -2993
C13 3.500 -0.706 -0.307 -184 245 604
C14 3.287 0.176 0.740 3836 2593 -1318
C15 2.232 0.103 1.558 -2001 -1345 1034
H16 -3.156 -0.414 -2.389 718 209 -201
H17 -2.107 0.698 -3.354 -157 -327 337
H18 -1.462 -0.840 -2.820 128 -413 -58
H19 -2.323 2.734 0.373 483 608 967
H20 -3.641 1.987 -0.442 240 -165 -42
H21 -2.578 3.023 -1.340 183 286 -89
H22 0.965 0.623 -1.457 -68 -10 -45
H23 0.618 1.911 -0.311 -39 -19 -265
H24 0.277 2.160 -2.042 89 -33 94
H25 -0.663 0.976 1.813 72 541 -51
H26 -1.884 -0.096 2.541 832 142 -492
H27 0.364 -0.731 3.325 175 24 333
H28 -0.277 -2.052 2.262 381 1230 382
H29 0.818 -2.680 0.266 370 425 -191
H30 2.761 -2.422 -1.243 -306 -194 28
H31 4.362 -0.597 -0.949 -92 -147 -36
H32 4.057 1.039 0.869 -1475 -1559 -140
H33 2.109 0.820 2.333 -135 447 566

# C=C[C@H](C[C@@H](C=C)N(C)C)C(=O)OC

Energy above the relaxed shape: 4757 meV

atom x y z Fx Fy Fz
C1 0.849 1.969 3.253 72 358 -229
C2 0.069 1.044 2.700 -1377 1392 4504
C3 0.257 0.496 1.449 2016 -1580 -5383
C4 -1.027 0.765 0.589 1517 -468 -1374
C5 -1.107 0.134 -0.804 8878 -7546 4556
C6 -2.074 0.515 -1.577 -10706 2635 -8111
C7 -3.087 -0.340 -2.215 2064 6483 761
N8 0.333 0.098 -1.485 -618 1877 -32
C9 0.421 -0.754 -2.741 4124 -2991 7200
C10 0.743 1.564 -1.862 -639 -3619 -548
C11 0.540 -1.075 1.523 -1650 1568 337
O12 -0.373 -1.876 1.596 991 130 -227
O13 1.823 -1.332 1.630 1133 1782 -914
C14 2.238 -2.664 1.674 -3630 692 5935
H15 0.741 2.491 4.174 -685 -214 728
H16 1.661 2.380 2.707 797 -50 -678
H17 -0.848 0.725 3.217 449 39 115
H18 1.199 1.038 0.976 -1867 -1425 574
H19 -1.099 1.817 0.394 -281 805 590
H20 -1.906 0.356 1.015 -801 97 1168
H21 -1.139 -1.112 -0.599 -450 3111 -468
H22 -2.248 1.673 -1.845 611 -2494 723
H23 -3.073 -1.327 -2.016 22 -3210 560
H24 -3.930 0.099 -2.848 1526 -621 1004
H25 0.234 -1.875 -2.343 275 2451 -1282
H26 1.508 -0.659 -2.991 -1127 -227 -413
H27 -0.232 -0.446 -3.380 -3732 1477 -4491
H28 0.469 2.171 -1.025 1015 515 648
H29 1.777 1.388 -2.248 -711 1183 743
H30 0.068 1.878 -2.640 52 345 -835
H31 1.578 -3.032 2.578 1755 -61 -1044
H32 3.234 -2.775 1.896 2104 28 -71
H33 1.774 -3.182 0.977 -1126 -2461 -4049